Calculated isomers (gas phase, 298.15 K)

C5H8N2O2 (±0.018 eV)

isomer                      enthalpy above the lowest of these (eV)
N#C/C(CCCO)=N/O             2.462
CC(=O)O[C@@](C)(N)C#N       0.246
N#C[C@@H](N)CCC(=O)O        0.048
CC(=O)OC[C@@H](N)C#N        0.463
COC(=O)[C@@](C)(N)C#N       0.617
C=C(C)CC(=N)[N+](=O)[O-]    3.844
N#CCC[C@@H](N)C(=O)O        0.000
COC(=O)C[C@@H](N)C#N        0.535
CC#C[C@@H](N)C[N+](=O)[O-]  4.676
CC(=O)NC(=N)CC=O            0.297
N#C[C@@](N)(CO)CC=O         1.090
N=C(CC1CC1)[N+](=O)[O-]     4.218

C15H18 (±0.03 eV)

isomer                               enthalpy above the lowest of these (eV)
C(=C\C1CCC1)/c1cccc(C2CC2)c1         2.425
CC[C@H]1C=C[C@@H](Cc2ccccc2)C=C1     1.101
Cc1cc2ccccc2cc1C(C)(C)C              0.000
C#Cc1cccc(/C=C/CC(C)(C)C)c1          2.241
Cc1ccc(/C=C/[C@@H]2C[C@H]2C2CC2)cc1  2.484
C=C(/C=C/C1CCC1)Cc1ccccc1            2.093

C6H10N4O2Si (±0.02 eV)

isomer                           enthalpy above the lowest of these (eV)
C[Si](C)(C)c1ncnnc1[N+](=O)[O-]  0.000
C[Si](C)(C[N+](=O)[O-])c1ccnnn1  0.502

C12H12N6O3 (±0.04 eV)

isomer                                     enthalpy above the lowest of these (eV)
CC(=O)Nc1ncc(CC(=O)Oc2nnc3c(n2)CC3)[nH]1   0.000
NC(=O)c1ccc2cnnnc2c1NC(=O)[C@@H]1CCON1     1.049
NCc1cc(NC(=O)Nc2ccncn2)cc([N+](=O)[O-])c1  0.403